# Isomers, calculated (isolated molecules, 298.15 K, ±0.2 kcal/mol)

## C19H27N3O

{"isomer": "O/N=C(/CCCCc1ccccc1)[C@@]12CCN[C@@]13CNCC[C@H]32", "enthalpy_above_the_lowest_of_these_kcal_per_mol": 0.0}
{"isomer": "O/N=C(\\CCCCc1ccccc1)[C@@]12CCN[C@@]13CNCC[C@@H]32", "enthalpy_above_the_lowest_of_these_kcal_per_mol": 29.6}

## C7H12N2O

{"isomer": "CO[C@@H]1[C@H](N)CC[C@H]1C#N", "enthalpy_above_the_lowest_of_these_kcal_per_mol": 0.0}
{"isomer": "CO[C@H]1[C@H](C#N)CC[C@@H]1N", "enthalpy_above_the_lowest_of_these_kcal_per_mol": 0.7}
{"isomer": "CO[C@@H]1[C@@H](N)CC[C@@H]1C#N", "enthalpy_above_the_lowest_of_these_kcal_per_mol": 1.1}
{"isomer": "CO[C@@H]1[C@H](C#N)CC[C@@H]1N", "enthalpy_above_the_lowest_of_these_kcal_per_mol": 1.5}

## C15H19NO

{"isomer": "C=C[C@@H](C[C@H](C=C)c1ccccc1)NC(C)=O", "enthalpy_above_the_lowest_of_these_kcal_per_mol": 0.0}
{"isomer": "C=C[C@H](C[C@H](C=C)NC(C)=O)c1ccccc1", "enthalpy_above_the_lowest_of_these_kcal_per_mol": 0.1}

## C9H12O2

{"isomer": "C/C(=C\\CCO)c1ccco1", "enthalpy_above_the_lowest_of_these_kcal_per_mol": 0.0}
{"isomer": "C/C(=C/CCO)c1ccco1", "enthalpy_above_the_lowest_of_these_kcal_per_mol": 1.0}

## C6H11NO3

{"isomer": "COC(=O)/C=C/OCCN", "enthalpy_above_the_lowest_of_these_kcal_per_mol": 0.0}
{"isomer": "COC(=O)/C=C\\OCCN", "enthalpy_above_the_lowest_of_these_kcal_per_mol": 4.1}

## C5H6N4O

{"isomer": "C=Cc1cnnn1/C=N/O", "enthalpy_above_the_lowest_of_these_kcal_per_mol": 0.0}
{"isomer": "C=Cc1cnnn1/C=N\\O", "enthalpy_above_the_lowest_of_these_kcal_per_mol": 1.8}